# Dissociation curves of [C-]#N and c1ccsc1, N···H, computed (isolated molecules, molecules kept rigid in the shapes that they have in contact, zero with the same shapes far apart, ±0.1 kcal/mol)

distance (Å)	energy (kcal/mol)
1.66	-5.5
1.86	-8.9
2.06	-9.6
2.26	-9.2
2.46	-8.3
2.76	-6.8
3.06	-5.4
3.56	-3.7
4.06	-2.6
5.06	-1.4
6.06	-0.8
8.06	-0.4